Reaction enthalpies from bond strengths (calculated, isolated molecules, 298.15 K, bond dissociation enthalpies in kJ/mol, ±1.8 kJ/mol)

[SiH3]CCCBr + C -> CCCBr + C[SiH3]
Broken: C-C in [SiH3]CCCBr 353.5, C-H in C 438.0
Formed: C-C in CCCBr 367.2, C-H in C[SiH3] 424.6
ΔH = 791.5 - 791.8 = -0.3 kJ/mol